## Computed geometry (gas phase, Å, at the energy minimum)

### CCOc1ccnc([N+](=O)[O-])c1/C=N/O, C8H9N3O4

24
CCOc1ccnc([N+](=O)[O-])c1/C=N/O C8H9N3O4
C 1.3403 0.0338 1.4783
H -3.3429 0.2247 1.9160
O 2.2930 -0.6582 -3.1804
C 1.9155 0.2983 -1.1280
O 2.7181 1.4633 -2.9433
H 1.1712 -0.0656 2.5378
C -2.8103 -0.6274 2.3318
C 0.2984 -0.0415 0.5573
N 2.3359 0.3814 -2.5431
C -1.3220 -0.4044 2.2589
N -0.4031 0.6527 -2.8951
H -1.4177 -0.5115 -1.5299
C 2.6243 0.2568 1.0034
O -1.5301 0.4624 -3.6830
C -0.5185 0.0391 -1.7826
C 0.5761 0.1020 -0.8136
H -3.0896 -1.5191 1.7753
N 2.9261 0.3892 -0.2884
H 3.4536 0.3286 1.6937
H -3.1136 -0.7553 3.3691
H -1.0271 0.4912 2.8092
O -0.9916 -0.2358 0.8778
H -0.7716 -1.2586 2.6580
H -1.3144 0.9543 -4.4792

Rotational constants (GHz): 0.859, 0.448, 0.310

### CCOc1ccnc([N+](=O)[O-])c1/C=N\O, C8H9N3O4

24
CCOc1ccnc([N+](=O)[O-])c1/C=N\O C8H9N3O4
H -3.6285 2.0697 0.7001
O 0.1466 -0.9995 -0.9559
H -0.8397 -3.0477 -2.2503
C 1.6216 0.2625 2.1353
H 1.8718 -2.1111 -1.1864
H 2.3349 0.0107 2.9081
O -0.8607 3.3907 2.6008
C 1.4050 -0.6088 1.0781
N 0.9981 1.4316 2.2737
O -2.7255 1.7449 0.7125
H 0.5945 -2.8733 -0.2183
H -0.8956 1.2374 -1.8552
C 0.7941 -2.2657 -1.1031
O -0.4818 3.7953 0.4984
H 0.7003 -3.8805 -2.4970
C 0.1349 1.7423 1.3291
C 0.2346 -2.9087 -2.3454
C -0.2050 0.9774 0.2216
H 1.9484 -1.5382 1.0291
C -1.1881 1.3332 -0.8197
N -2.4017 1.6872 -0.6426
C 0.4724 -0.2483 0.1083
N -0.4611 3.0879 1.4958
H 0.4305 -2.2891 -3.2174

Rotational constants (GHz): 1.048, 0.436, 0.336

### CCOc1ccnc2c1CCCC2, C11H15NO

28
CCOc1ccnc2c1CCCC2 C11H15NO
C 0.0201 0.1948 -2.2167
C -0.8647 -2.4223 -1.7756
C -0.1312 -0.3259 -0.9385
C 0.9486 2.6974 1.0727
H -1.0555 -0.1647 1.7901
C 0.3772 2.2341 2.4048
N 0.7540 2.2916 -1.2965
H -0.1980 -0.3760 -3.1049
H 1.7845 0.6242 2.5540
O -0.5643 -1.5791 -0.6687
H -0.4889 -4.1960 -0.6286
C 0.0127 -0.0911 1.5645
H -1.6622 -1.9710 -2.3709
H 0.6023 3.6955 0.8075
H 0.3911 -1.1132 1.5839
H 0.5927 1.9461 -3.3104
C 0.4672 1.5078 -2.3279
H -2.1669 -3.6440 -0.5855
C 0.7018 0.7632 2.6203
C 0.6049 1.7719 -0.0648
H 0.0211 -2.5233 -2.4072
H -1.5346 -4.4370 -2.0337
H 2.0388 2.7576 1.1417
H 0.3968 0.4345 3.6141
H -0.7083 2.3669 2.4066
C 0.1740 0.4698 0.1749
C -1.2901 -3.7573 -1.2193
H 0.7766 2.8454 3.2141

Rotational constants (GHz): 1.350, 0.569, 0.409

### CCOc1ccncc1/C(CC)=N/[C@@]1(/C=N\O)CCCO1, C15H21N3O3

42
CCOc1ccncc1/C(CC)=N/[C@@]1(/C=N\O)CCCO1 C15H21N3O3
C -0.1145 -0.1865 -0.9842
C 1.7371 1.1595 -0.1117
H -1.1411 0.0572 -2.8189
C -1.9145 0.3720 3.4783
H 3.8484 1.3760 0.2470
H -2.7042 -4.7358 -0.2408
C -1.6374 1.6952 -1.5114
H 1.4330 2.9434 1.1671
C -2.1986 -3.7872 -0.3688
C 3.1831 0.6562 -0.2301
C 1.4700 1.8623 1.2047
N -1.6322 -3.5816 -1.5569
O 1.6157 2.1311 -1.1365
H -2.6843 -3.1182 1.6056
H 4.4156 0.6780 -2.0447
H 3.3016 2.8124 -2.0949
H -2.4284 1.1799 -0.9665
C -0.6360 0.6955 -2.0943
H -2.0945 2.2831 -2.3053
H 1.1898 -0.3805 1.5631
H 3.3121 -0.3145 0.2386
C -2.1864 -2.8748 0.6807
H -1.5529 -1.7337 3.1666
H -2.4226 1.1935 2.9766
C 3.3718 0.6663 -1.7406
H -0.5403 -2.2478 -2.6771
C -0.8992 -1.4304 -0.7354
H -0.8635 0.6249 3.5913
H -1.1334 2.3728 -0.8249
H 2.1745 1.8965 -3.1095
O 1.3940 -0.0307 2.4591
N 1.3481 1.3505 2.3697
H -3.1198 -1.1628 2.5548
C -2.0672 -0.8997 2.6844
C -1.5302 -1.6601 0.4978
C 2.6409 1.9451 -2.1251
O -1.4775 -0.6705 1.4022
H 2.8892 -0.2033 -2.1865
N 0.8545 0.0104 -0.1792
H -2.3578 0.2415 4.4645
C -1.0061 -2.4109 -1.7116
H 0.1635 1.2258 -2.5973

Rotational constants (GHz): 0.428, 0.263, 0.204

### CCOc1ccncc1[C@@H](O)[C@@H]1CCO[C@@H](C(F)(F)F)C1, C14H18F3NO3

39
CCOc1ccncc1[C@@H](O)[C@@H]1CCO[C@@H](C(F)(F)F)C1 C14H18F3NO3
H -2.7081 1.4367 -1.8551
H -0.4731 1.0684 -1.6501
H 1.9445 -2.2971 -2.7914
C 3.2355 -0.9647 -1.6832
H 0.5068 3.6702 2.2145
F 2.3602 2.3727 3.4364
H 0.0703 0.0616 3.0295
C -1.4913 0.5133 1.6147
H -1.4466 0.5730 3.7773
C -0.3351 -1.6092 -1.5312
C -1.8808 -3.4175 -1.6988
H 0.3139 0.2212 0.5032
C 2.0180 -1.8456 -1.7995
C -2.6735 -1.3638 -1.1489
H -0.9584 2.9792 0.5134
H -1.7976 -0.5326 1.5492
H 0.2234 -3.6365 -2.0464
O -0.3474 2.0940 3.0837
F 2.1050 0.8364 1.9543
C -0.0984 2.3239 0.6523
C -1.4176 -0.7796 -1.2055
H 0.6483 2.5951 -0.0962
F 2.6947 2.8197 1.3548
N -2.9271 -2.6589 -1.3871
C 0.4593 2.5933 2.0475
O 0.8793 -1.0175 -1.5686
C 1.9097 2.1416 2.2054
H -3.5257 -0.7489 -0.8913
C -0.5553 0.8796 0.4696
H -2.3893 1.1308 1.5702
H 4.1362 -1.5559 -1.8385
H -2.0880 -4.4628 -1.8901
H 2.0364 -2.6448 -1.0552
C -0.7813 0.7405 2.9341
O -2.3836 1.4398 -0.9524
H 3.2823 -0.5111 -0.6951
C -1.1824 0.6824 -0.9102
H 3.2071 -0.1730 -2.4288
C -0.5704 -2.9541 -1.7868

Rotational constants (GHz): 0.471, 0.206, 0.167

### CCOc1ccncc1F, C7H8FNO

18
CCOc1ccncc1F C7H8FNO
C 0.2905 -0.6808 1.2338
C -0.7191 1.5246 2.4650
H 0.6343 -1.3352 -3.6273
H -0.2238 -1.6311 -1.3018
C 0.3624 -0.7549 -1.5871
C -0.1599 0.3604 0.4292
H 1.3998 -0.9182 -1.2866
N -0.2857 0.5236 3.2414
O -0.1494 0.3940 -0.9128
C 0.2034 -0.5442 2.6178
F -1.1219 2.5111 0.3692
H -1.1219 2.4035 2.9503
H 0.5505 -1.3494 3.2518
C 0.2559 -0.4832 -3.0654
H 0.7031 -1.5826 0.8099
C -0.6731 1.4786 1.0899
H 0.8360 0.3971 -3.3322
H -0.7811 -0.3132 -3.3450

Rotational constants (GHz): 2.565, 0.918, 0.682